Vibrations of O=[N+]([O-])c1ncccc1S, C5H4N2O2S (computed, gas phase, harmonic)

Harmonic vibrations (cm^-1): 49, 112, 198, 216, 252, 303, 362, 404, 453, 478, 585, 650, 721, 759, 789, 818, 873, 933, 958, 1002, 1072, 1095, 1161, 1188, 1249, 1312, 1401, 1441, 1478, 1599, 1601, 1629, 2715, 3193, 3199, 3219
Zero-point energy: 2.447 eV
Entropy at 298.15 K (vibrations below 60 cm^-1 counted as 60): 385.1 J/(mol K)
Rotational constants (GHz): 1.519, 1.252, 0.728